Effects of one substituent, computed (isolated molecules, 298.15 K, ±0.5 kcal/mol)

**Bond dissociation enthalpy**

substituent: molecule, product, bond dissociation enthalpy (kcal/mol)
aminomethyl: CC(CCN)C(=O)OO, [CH2]C(CCN)C(=O)OO + [H], 102.2
carboxy: CC(CC(=O)O)C(=O)OO, [CH2]C(CC(=O)O)C(=O)OO + [H], 102.6
isopropyl: CC(C)CC(C)C(=O)OO, [CH2]C(CC(C)C)C(=O)OO + [H], 102.6
chloro: CC(CCl)C(=O)OO, [CH2]C(CCl)C(=O)OO + [H], 102.7
cyano: CC(CC#N)C(=O)OO, [CH2]C(CC#N)C(=O)OO + [H], 103.2

methylthio: CCC=C=CSC, CC[C]=C=CSC + [H], 84.2
chloro: CCC=C=CCl, CC[C]=C=CCl + [H], 86.5
ethyl: CCC=C=CCC, CC[C]=C=CCC + [H], 87.9
silyl: CCC=C=C[SiH3], CC[C]=C=C[SiH3] + [H], 88.5
tert-butyl: CCC=C=CC(C)(C)C, CC[C]=C=CC(C)(C)C + [H], 88.6

**Proton affinity**

substituent: molecule, product, proton affinity (kcal/mol)
phosphonooxy: O=C(COP(=O)(O)O)OCC1CC1, O=P(O)(O)OCC(=[OH+])OCC1CC1, 202.2
methylsulfonyl: CS(=O)(=O)CC(=O)OCC1CC1, CS(=O)(=O)CC(=[OH+])OCC1CC1, 203.0
vinyl: C=CCC(=O)OCC1CC1, C=CCC(=[OH+])OCC1CC1, 205.6
carboxy: O=C(O)CC(=O)OCC1CC1, O=C(O)CC(=[OH+])OCC1CC1, 208.9
acetyl: CC(=O)CC(=O)OCC1CC1, CC(=O)CC(=[OH+])OCC1CC1, 212.8